Computed reaction enthalpies from bond strengths (isolated molecules, 298.15 K, bond dissociation enthalpies in kJ/mol, ±2 kJ/mol)

C=CCOC(C)=N + CCl → CCOC(C)=N + C=CCl: ΔH -7 kJ/mol
  broken: C-C in C=CCOC(C)=N 415, C-Cl in CCl 350
  formed: C-C in CCOC(C)=N 376, C-Cl in C=CCl 396

c1cc(C2CC2)cs1 + ClCl → ClC1CC1c1ccsc1 + Cl: ΔH -119 kJ/mol
  broken: C-H in c1cc(C2CC2)cs1 451, Cl-Cl in ClCl 242
  formed: C-Cl in ClC1CC1c1ccsc1 381, H-Cl in Cl 431

Nc1nccnn1 + Cl → Clc1nccnn1 + N: ΔH 62 kJ/mol
  broken: C-N in Nc1nccnn1 470, Cl-H in Cl 431
  formed: C-Cl in Clc1nccnn1 390, N-H in N 449

COC(=O)C(N)O + Br → NC(O)Br + COC=O: ΔH 26 kJ/mol
  broken: C-C in COC(=O)C(N)O 370, Br-H in Br 365
  formed: C-Br in NC(O)Br 293, C-H in COC=O 416